**Calculated electron affinities of radicals (isolated molecules, 298.15 K, from a machine-learned potential, ±0.5 kcal/mol)**

radical: anion; electron affinity (kcal/mol)
C[C]1C(=O)NC1c1ccncc1: C[C-]1C(=O)NC1c1ccncc1; 45.0
CC1C(=O)[N]C1c1ccncc1: CC1C(=O)[N-]C1c1ccncc1; 74.0